Binding of pairs of molecules (computed, isolated molecules, best geometry found, against the relaxed molecules far apart, ±0.1 kcal/mol):

pair                                   binding energy (kcal/mol)  closest contact
OC/C=C/CS with chloroform (ClC(Cl)Cl)  4.6                        O···H 2.19 Å

19
OC/C=C/CS and ClC(Cl)Cl, binding energy 4.6 kcal/mol
O 1.586 -0.683 -1.118
C 0.569 -0.502 -2.088
C -0.781 -0.208 -1.508
C -1.034 -0.075 -0.207
C -2.383 0.214 0.358
S -2.989 -1.110 1.454
H 1.371 -1.462 -0.598
H 0.504 -1.376 -2.743
H 0.897 0.333 -2.707
H -1.587 -0.106 -2.228
H -0.229 -0.178 0.510
H -2.383 1.147 0.919
H -3.128 0.295 -0.431
H -2.064 -0.946 2.406
Cl 2.045 -0.627 2.285
C 2.321 0.923 1.482
Cl 3.957 1.491 1.778
Cl 1.137 2.112 2.017
H 2.191 0.757 0.420